**Bond dissociation enthalpy by substituent, calculated (gas phase, 298.15 K, ±2 kJ/mol)**

| substituent | molecule | product | bond dissociation enthalpy (kJ/mol) |
| --- | --- | --- | --- |
| isopropenyl | C=C(C)CCC | [CH2]CCC(=C)C + [H] | 423 |
| 2-hydroxyethyl | CCCCCO | [CH2]CCCCO + [H] | 424 |
| chloromethyl | CCCCCl | [CH2]CCCCl + [H] | 424 |
| silyl | CCC[SiH3] | [CH2]CC[SiH3] + [H] | 425 |
| dimethylphosphoryl | CCCP(C)(C)=O | [CH2]CCP(C)(C)=O + [H] | 425 |
| carboxy | CCCC(=O)O | [CH2]CCC(=O)O + [H] | 425 |
| trifluoromethyl | CCCC(F)(F)F | [CH2]CCC(F)(F)F + [H] | 426 |
| azido | CCCN=[N+]=[N-] | [CH2]CCN=[N+]=[N-] + [H] | 426 |

| substituent | molecule | product | bond dissociation enthalpy (kJ/mol) |
| --- | --- | --- | --- |
| trifluoromethyl | COC(CC(F)(F)F)OC | C[O] + CO[CH]CC(F)(F)F | 366 |
| difluoromethyl | COC(CC(F)F)OC | C[O] + CO[CH]CC(F)F | 370 |
| hydroxy | COC(CO)OC | C[O] + CO[CH]CO | 370 |
| amino | COC(CN)OC | C[O] + CO[CH]CN | 371 |
| propargyl | C#CCCC(OC)OC | C#CCC[CH]OC + C[O] | 371 |
| phenyl | COC(Cc1ccccc1)OC | C[O] + CO[CH]Cc1ccccc1 | 372 |
| cyclobutyl | COC(CC1CCC1)OC | C[O] + CO[CH]CC1CCC1 | 372 |
| ethynyl | C#CCC(OC)OC | C#CC[CH]OC + C[O] | 373 |

| substituent | molecule | product | bond dissociation enthalpy (kJ/mol) |
| --- | --- | --- | --- |
| vinyl | C=Cc1cnc(OC(C)=O)cn1 | C=Cc1cnc(OC(C)=O)[c]n1 + [H] | 450 |
| dimethylamino | CC(=O)Oc1cnc(N(C)C)cn1 | CC(=O)Oc1[c]nc(N(C)C)cn1 + [H] | 450 |
| methylthio | CSc1cnc(OC(C)=O)cn1 | CSc1cnc(OC(C)=O)[c]n1 + [H] | 455 |
| mercapto | CC(=O)Oc1cnc(S)cn1 | CC(=O)Oc1[c]nc(S)cn1 + [H] | 455 |
| acetamido | CC(=O)Nc1cnc(OC(C)=O)cn1 | CC(=O)Nc1cnc(OC(C)=O)[c]n1 + [H] | 455 |
| methoxy | COc1cnc(OC(C)=O)cn1 | COc1cnc(OC(C)=O)[c]n1 + [H] | 456 |
| acetoxy | CC(=O)Oc1cnc(OC(C)=O)cn1 | CC(=O)Oc1[c]nc(OC(C)=O)cn1 + [H] | 456 |
| methylsulfonyl | CC(=O)Oc1cnc(S(C)(=O)=O)cn1 | CC(=O)Oc1[c]nc(S(C)(=O)=O)cn1 + [H] | 457 |